## Proton affinities, calculated (gas phase, 298.15 K, from a machine-learned potential, ±0.5 kcal/mol)

### CCNC(=O)C(N)F

ion formed: atom | proton affinity (kcal/mol)
- CCNC(=[OH+])C(N)F: O | 215.1
- CCNC(=O)C([NH3+])F: N | 210.1

### C=CCCOCCCl

- C=CCC[OH+]CCCl: O | 201.2

### CSC(CN)CC(=O)O

- CSC(C[NH3+])CC(=O)O: N | 231.0
- C[SH+]C(CN)CC(=O)O: S | 210.5

### SCC=NCS

- SCC=[NH+]CS: N | 217.3
- SCC=NC[SH2+]: S | 189.4

### CC(=O)OCCCN

- CC(=O)OCCC[NH3+]: N | 230.6